Computed geometry and vibrations (gas phase, Å, at the energy minimum)

**C=CCCCOc1ccccc1, C11H14O**

Vibrational wavenumbers, cm⁻¹: 25, 39, 70, 84, 140, 206, 237, 248, 344, 418, 420, 431, 461, 516, 605, 622, 652, 703, 765, 786, 831, 845, 886, 898, 940, 945, 957, 977, 996, 1014, 1022, 1041, 1053, 1086, 1102, 1119, 1158, 1171, 1194, 1244, 1252, 1283, 1312, 1325, 1332, 1358, 1360, 1392, 1429, 1458, 1481, 1492, 1495, 1518, 1537, 1637, 1654, 1694, 3014, 3037, 3043, 3062, 3091, 3100, 3133, 3144, 3182, 3190, 3203, 3211, 3222, 3234
Zero-point energy: 140.3 kcal/mol
Entropy at 298.15 K (vibrations below 60 cm^-1 counted as 60): 447.7 J/(mol K)
Rotational constants (GHz): 1.979, 0.443, 0.431

26
C=CCCCOc1ccccc1 C11H14O
C 3.6183 -0.5255 0.1136
H -3.9163 -0.2056 -0.9736
C 2.9404 1.6487 -0.6368
H -2.7438 -1.0566 -2.9170
H -0.6880 1.7221 1.2493
H 3.1688 2.5975 -1.1021
H -2.0145 -0.0465 2.3564
C -2.1905 0.1767 1.3035
C -3.0369 -0.8292 -0.8411
C 1.6398 1.4098 -0.1927
H 2.0732 -1.7142 1.0322
C -2.3994 -1.2848 -1.9185
C 1.3383 0.1916 0.4097
H 4.3801 -1.2827 0.2343
H 4.9362 0.8868 -0.8370
C -0.9392 0.7965 0.7245
H -1.7890 -1.8077 0.5772
H -1.5157 -1.9027 -1.8236
C 3.9323 0.6921 -0.4891
C -2.6155 -1.0975 0.5695
O 0.1105 -0.1472 0.8847
H -1.0719 1.0200 -0.3377
H 0.8849 2.1694 -0.3213
H -2.9911 0.9191 1.2580
H -3.4438 -1.5532 1.1161
C 2.3329 -0.7770 0.5614

**O=C(O)c1cnc2ccnc(N(O)CO)c2n1, C9H8N4O4**

Vibrational wavenumbers, cm⁻¹: 40, 54, 72, 110, 117, 143, 178, 206, 247, 285, 313, 347, 374, 434, 444, 475, 488, 518, 532, 549, 580, 594, 609, 616, 658, 708, 716, 739, 792, 804, 853, 882, 907, 972, 979, 989, 1033, 1090, 1108, 1126, 1147, 1175, 1220, 1248, 1293, 1313, 1331, 1365, 1398, 1407, 1419, 1446, 1458, 1493, 1508, 1537, 1570, 1584, 1618, 1634, 1804, 3060, 3158, 3192, 3201, 3232, 3488, 3748, 3773
Zero-point energy: 113.7 kcal/mol
Entropy at 298.15 K (vibrations below 60 cm^-1 counted as 60): 494.4 J/(mol K)
Rotational constants (GHz): 0.693, 0.423, 0.266

25
O=C(O)c1cnc2ccnc(N(O)CO)c2n1 C9H8N4O4
H 0.7827 3.4728 -0.6831
C -1.4473 -2.3243 -0.4663
N 1.2354 1.8119 0.3828
N -0.2541 -2.7700 -0.1450
C -1.7652 -0.9490 -0.4572
O 2.3298 2.5843 0.7627
C 2.8506 -1.2530 0.9685
N -0.8668 -0.0259 -0.1726
O -4.0337 -1.2821 -1.0772
N 2.6038 0.0760 0.8978
C 1.9652 -2.2328 0.6073
H 2.9807 1.8943 1.0094
O -3.3268 0.8053 -0.6375
H 2.2115 -3.2811 0.6639
C 0.2821 2.5411 -0.4414
H -2.2087 -3.0451 -0.7309
C 0.6805 -1.8364 0.1804
H 0.1102 1.9584 -1.3467
C -3.1573 -0.5205 -0.7604
O -0.9093 2.8441 0.2008
H 3.8347 -1.5129 1.3332
C 0.3696 -0.4563 0.1222
C 1.4194 0.4816 0.4548
H -1.4356 2.0351 0.1849
H -4.2515 0.9845 -0.8503

**C=C(C)[C@@H]1C(=O)OC[C@@H]1S, C7H10O2S**

Vibrational wavenumbers, cm⁻¹: 76, 92, 146, 182, 204, 213, 244, 304, 319, 364, 431, 467, 523, 600, 686, 698, 719, 816, 868, 889, 926, 930, 970, 998, 1034, 1064, 1070, 1090, 1111, 1185, 1229, 1243, 1278, 1295, 1313, 1372, 1397, 1414, 1460, 1488, 1506, 1522, 1700, 1854, 2688, 3033, 3063, 3075, 3099, 3104, 3132, 3143, 3148, 3232
Zero-point energy: 100.1 kcal/mol
Entropy at 298.15 K (vibrations below 60 cm^-1 counted as 60): 412.5 J/(mol K)
Rotational constants (GHz): 1.480, 1.077, 0.758

20
C=C(C)[C@@H]1C(=O)OC[C@@H]1S C7H10O2S
H 2.4330 -0.3491 0.3528
H -0.2820 -1.9577 1.1485
C 1.3907 -0.6164 0.1756
H -2.3712 0.6998 1.8810
C 0.8149 1.0124 -1.4398
C 1.2633 -1.2244 -1.2151
O 0.6942 2.0695 -1.9797
H 0.3433 -1.8020 -1.3097
C -1.7706 0.0852 -0.5880
S 0.9980 -1.7734 1.4986
H -2.8173 -0.0274 -0.3428
H -1.4755 -0.1434 -1.6038
H 0.9811 1.4860 0.6361
H 2.1125 -1.8416 -1.4911
H -0.7248 0.3839 2.4580
C -0.9024 0.5273 0.3247
H -1.1520 1.9813 1.8632
C 0.5739 0.6805 0.0284
C -1.3180 0.9132 1.7119
O 1.2089 -0.1038 -2.1089